Bond strengths (computed, gas phase, 298.15 K, some bonds left out, ±0.5 kcal/mol):

**COCC(=O)C=CCC(=O)O**

| bond | radicals formed | bond dissociation enthalpy (kcal/mol) |
| --- | --- | --- |
| C-O | methyl radical, [CH3] + [O]CC(=O)C=CCC(=O)O | 83.3 |
| C-O | methoxy radical, C[O] + [CH2]C(=O)C=CCC(=O)O | 77.6 |
| C-C | [CH2]OC + O=[C]C=CCC(=O)O | 78.4 |
| C-C | COC[C]=O + [CH]=CCC(=O)O | 95.9 |
| C-C | [CH]=CC(=O)COC + [CH2]C(=O)O | 97.0 |
| C-C | [CH2]C=CC(=O)COC + O=[C]O | 73.6 |
| C-O | COCC(=O)C=CC[C]=O + hydroxyl radical, [OH] | 109.4 |
| C-H | [CH2]OCC(=O)C=CCC(=O)O + hydrogen atom, [H] | 97.3 |
| C-H | CO[CH]C(=O)C=CCC(=O)O + hydrogen atom, [H] | 82.0 |
| C-H | COCC(=O)[C]=CCC(=O)O + hydrogen atom, [H] | 110.3 |
| C-H | COCC(=O)C=[C]CC(=O)O + hydrogen atom, [H] | 107.5 |
| C-H | COCC(=O)C=C[CH]C(=O)O + hydrogen atom, [H] | 80.9 |
| O-H | COCC(=O)C=CCC([O])=O + hydrogen atom, [H] | 110.3 |

**CC(=O)ON1CC1**

| bond | radicals formed | bond dissociation enthalpy (kcal/mol) |
| --- | --- | --- |
| C-C | methyl radical, [CH3] + O=[C]ON1CC1 | 91.8 |
| C-O | acetyl radical, C[C]=O + [O]N1CC1 | 78.2 |
| N-O | CC([O])=O + C1C[N]1 | 51.4 |
| C-H | [CH2]C(=O)ON1CC1 + hydrogen atom, [H] | 98.4 |
| C-H | CC(=O)ON1[CH]C1 + hydrogen atom, [H] | 106.2 |

**FC(F)(F)c1ccc[nH]1**

| bond | radicals formed | bond dissociation enthalpy (kcal/mol) |
| --- | --- | --- |
| C-F | fluorine atom, [F] + F[C](F)c1ccc[nH]1 | 119.1 |
| C-C | F[C](F)F + [c]1ccc[nH]1 | 117.2 |
| C-H | FC(F)(F)c1[c]cc[nH]1 + hydrogen atom, [H] | 120.3 |
| C-H | FC(F)(F)c1c[c]c[nH]1 + hydrogen atom, [H] | 120.0 |
| C-H | FC(F)(F)c1cc[c][nH]1 + hydrogen atom, [H] | 119.9 |
| N-H | FC(F)(F)C1=CC=C[N]1 + hydrogen atom, [H] | 97.2 |

**Oc1csc(C2CC2)n1**

| bond | radicals formed | bond dissociation enthalpy (kcal/mol) |
| --- | --- | --- |
| C-O | hydroxyl radical, [OH] + [c]1csc(C2CC2)n1 | 115.2 |
| C-C | Oc1cs[c]n1 + [CH]1CC1 | 115.9 |
| O-H | [O]c1csc(C2CC2)n1 + hydrogen atom, [H] | 82.7 |
| C-H | Oc1[c]sc(C2CC2)n1 + hydrogen atom, [H] | 120.6 |
| C-H | Oc1csc([C]2CC2)n1 + hydrogen atom, [H] | 96.5 |
| C-H | Oc1csc(C2[CH]C2)n1 + hydrogen atom, [H] | 108.9 |

**CSC1CCC(=O)N1**

| bond | radicals formed | bond dissociation enthalpy (kcal/mol) |
| --- | --- | --- |
| C-S | methyl radical, [CH3] + O=C1CCC([S])N1 | 75.3 |
| C-S | C[S] + O=C1CC[CH]N1 | 67.7 |
| C-H | [CH2]SC1CCC(=O)N1 + hydrogen atom, [H] | 94.4 |
| C-H | CS[C]1CCC(=O)N1 + hydrogen atom, [H] | 90.1 |
| C-H | CSC1[CH]CC(=O)N1 + hydrogen atom, [H] | 96.5 |
| C-H | CSC1C[CH]C(=O)N1 + hydrogen atom, [H] | 94.8 |
| N-H | CSC1CCC(=O)[N]1 + hydrogen atom, [H] | 106.7 |

**Clc1nn[nH]n1**

| bond | radicals formed | bond dissociation enthalpy (kcal/mol) |
| --- | --- | --- |
| C-Cl | chlorine atom, [Cl] + [c]1nn[nH]n1 | 101.2 |
| N-H | ClC1=N[N]N=N1 + hydrogen atom, [H] | 108.4 |

**COC(=O)C(N)C#N**

| bond | radicals formed | bond dissociation enthalpy (kcal/mol) |
| --- | --- | --- |
| C-O | methoxy radical, C[O] + N#CC(N)[C]=O | 101.4 |
| C-C | CO[C]=O + N#C[CH]N | 73.2 |
| C-N | COC(=O)[CH]C#N + amino radical, [NH2] | 75.0 |
| C-C | COC(=O)[CH]N + [C]#N | 95.6 |
| C-H | [CH2]OC(=O)C(N)C#N + hydrogen atom, [H] | 100.4 |
| C-H | COC(=O)[C](N)C#N + hydrogen atom, [H] | 73.5 |
| N-H | COC(=O)C([NH])C#N + hydrogen atom, [H] | 103.3 |

**CC(=O)c1ccncc1C(C)(C)C**

| bond | radicals formed | bond dissociation enthalpy (kcal/mol) |
| --- | --- | --- |
| C-C | methyl radical, [CH3] + CC(C)(C)c1cnccc1[C]=O | 81.5 |
| C-C | acetyl radical, C[C]=O + CC(C)(C)c1[c]ccnc1 | 88.7 |
| C-C | CC(=O)c1[c]cncc1 + tert-butyl radical, C[C](C)C | 92.3 |
| C-C | C[C](C)c1cnccc1C(C)=O + methyl radical, [CH3] | 74.5 |
| C-H | [CH2]C(=O)c1ccncc1C(C)(C)C + hydrogen atom, [H] | 95.8 |
| C-H | CC(=O)c1[c]cncc1C(C)(C)C + hydrogen atom, [H] | 112.1 |
| C-H | CC(=O)c1c[c]ncc1C(C)(C)C + hydrogen atom, [H] | 107.5 |
| C-H | CC(=O)c1ccn[c]c1C(C)(C)C + hydrogen atom, [H] | 104.9 |
| C-H | [CH2]C(C)(C)c1cnccc1C(C)=O + hydrogen atom, [H] | 100.2 |